**Calculated bond dissociation enthalpy by substituent (gas phase, 298.15 K, from a machine-learned potential, ±0.5 kcal/mol)**

| substituent | molecule | product | bond dissociation enthalpy (kcal/mol) |
| --- | --- | --- | --- |
| mercapto | N#Cc1ccc(CC(=O)S)cc1 | [CH2]c1ccc(C#N)cc1 + O=[C]S | 67.4 |
| H | N#Cc1ccc(CC=O)cc1 | [CH2]c1ccc(C#N)cc1 + [CH]=O | 69.4 |
| methyl | CC(=O)Cc1ccc(C#N)cc1 | C[C]=O + [CH2]c1ccc(C#N)cc1 | 70.0 |
| 2-hydroxyethyl | N#Cc1ccc(CC(=O)CCO)cc1 | [CH2]c1ccc(C#N)cc1 + O=[C]CCO | 71.4 |
| amino | N#Cc1ccc(CC(N)=O)cc1 | [CH2]c1ccc(C#N)cc1 + N[C]=O | 73.6 |
| methoxy | COC(=O)Cc1ccc(C#N)cc1 | CO[C]=O + [CH2]c1ccc(C#N)cc1 | 79.8 |

| substituent | molecule | product | bond dissociation enthalpy (kcal/mol) |
| --- | --- | --- | --- |
| hydroxymethyl | OCc1cnccc1F | OCc1cn[c]cc1F + [H] | 107.6 |
| benzyl | Fc1ccncc1Cc1ccccc1 | Fc1c[c]ncc1Cc1ccccc1 + [H] | 107.9 |
| acetamido | CC(=O)Nc1cnccc1F | CC(=O)Nc1cn[c]cc1F + [H] | 108.0 |
| methylthio | CSc1cnccc1F | CSc1cn[c]cc1F + [H] | 108.0 |
| formyl | O=Cc1cnccc1F | O=Cc1cn[c]cc1F + [H] | 108.1 |
| methoxycarbonyl | COC(=O)c1cnccc1F | COC(=O)c1cn[c]cc1F + [H] | 108.2 |
| carbamoyl | NC(=O)c1cnccc1F | NC(=O)c1cn[c]cc1F + [H] | 108.2 |
| trifluoromethyl | Fc1ccncc1C(F)(F)F | Fc1c[c]ncc1C(F)(F)F + [H] | 108.2 |
| carboxy | O=C(O)c1cnccc1F | O=C(O)c1cn[c]cc1F + [H] | 108.3 |
| acetoxy | CC(=O)Oc1cnccc1F | CC(=O)Oc1cn[c]cc1F + [H] | 108.4 |
| hydroxy | Oc1cnccc1F | Oc1cn[c]cc1F + [H] | 108.5 |
| chloro | Fc1ccncc1Cl | Fc1c[c]ncc1Cl + [H] | 108.5 |

| substituent | molecule | product | bond dissociation enthalpy (kcal/mol) |
| --- | --- | --- | --- |
| formyl | CC(=O)OCCCCC=O | CC(=O)OCCC[CH]C=O + [H] | 90.9 |
| dimethylamino | CC(=O)OCCCCN(C)C | CC(=O)OCCC[CH]N(C)C + [H] | 92.6 |
| methoxycarbonyl | COC(=O)CCCCOC(C)=O | COC(=O)[CH]CCCOC(C)=O + [H] | 94.6 |
| carbamoyl | CC(=O)OCCCCC(N)=O | CC(=O)OCCC[CH]C(N)=O + [H] | 96.9 |
| cyclopropyl | CC(=O)OCCCCC1CC1 | CC(=O)OCCC[CH]C1CC1 + [H] | 97.0 |
| chloro | CC(=O)OCCCCCl | CC(=O)OCCC[CH]Cl + [H] | 97.2 |
| hydroxymethyl | CC(=O)OCCCCCO | CC(=O)OCCC[CH]CO + [H] | 98.4 |
| acetoxy | CC(=O)OCCCCOC(C)=O | CC(=O)O[CH]CCCOC(C)=O + [H] | 98.4 |
| methyl | CCCCCOC(C)=O | C[CH]CCCOC(C)=O + [H] | 98.6 |
| bromo | CC(=O)OCCCCBr | CC(=O)OCCC[CH]Br + [H] | 98.8 |
| ethyl | CCCCCCOC(C)=O | CC[CH]CCCOC(C)=O + [H] | 99.0 |
| fluoro | CC(=O)OCCCCF | CC(=O)OCCC[CH]F + [H] | 99.8 |